# Calculated effects of one substituent (isolated molecules, 298.15 K, ±0.6 kcal/mol)

## Bond dissociation enthalpy

substituent	molecule	product	bond dissociation enthalpy (kcal/mol)
bromo	CCCC(=O)OCBr	CC[CH]C(=O)OCBr + [H]	93.9
chloro	CCCC(=O)OCCl	CC[CH]C(=O)OCCl + [H]	94.0
nitro	CCCC(=O)OC[N+](=O)[O-]	CC[CH]C(=O)OC[N+](=O)[O-] + [H]	94.0
fluoro	CCCC(=O)OCF	CC[CH]C(=O)OCF + [H]	94.0
cyano	CCCC(=O)OCC#N	CC[CH]C(=O)OCC#N + [H]	94.0
hydroxy	CCCC(=O)OCO	CC[CH]C(=O)OCO + [H]	94.0
methylsulfonyl	CCCC(=O)OCS(C)(=O)=O	CC[CH]C(=O)OCS(C)(=O)=O + [H]	94.1
trifluoromethoxy	CCCC(=O)OCOC(F)(F)F	CC[CH]C(=O)OCOC(F)(F)F + [H]	94.1
acetoxy	CCCC(=O)OCOC(C)=O	CC[CH]C(=O)OCOC(C)=O + [H]	94.1
trifluoromethyl	CCCC(=O)OCC(F)(F)F	CC[CH]C(=O)OCC(F)(F)F + [H]	94.1
aminomethyl	CCCC(=O)OCCN	CC[CH]C(=O)OCCN + [H]	94.1
mercapto	CCCC(=O)OCS	CC[CH]C(=O)OCS + [H]	94.1
isopropyl	CCCC(=O)OCC(C)C	CC[CH]C(=O)OCC(C)C + [H]	94.1
vinyl	C=CCOC(=O)CCC	C=CCOC(=O)[CH]CC + [H]	94.2
amino	CCCC(=O)OCN	CC[CH]C(=O)OCN + [H]	94.2
benzyl	CCCC(=O)OCCc1ccccc1	CC[CH]C(=O)OCCc1ccccc1 + [H]	94.2
H	CCCC(=O)OC	CC[CH]C(=O)OC + [H]	94.2
carbamoyl	CCCC(=O)OCC(N)=O	CC[CH]C(=O)OCC(N)=O + [H]	94.2
ethyl	CCCOC(=O)CCC	CC[CH]C(=O)OCCC + [H]	94.2
methoxy	CCCC(=O)OCOC	CC[CH]C(=O)OCOC + [H]	94.2
methyl	CCCC(=O)OCC	CC[CH]C(=O)OCC + [H]	94.2
formyl	CCCC(=O)OCC=O	CC[CH]C(=O)OCC=O + [H]	94.3
methylthio	CCCC(=O)OCSC	CC[CH]C(=O)OCSC + [H]	94.3
carboxy	CCCC(=O)OCC(=O)O	CC[CH]C(=O)OCC(=O)O + [H]	94.3
methoxycarbonyl	CCCC(=O)OCC(=O)OC	CC[CH]C(=O)OCC(=O)OC + [H]	94.3
cyclopropyl	CCCC(=O)OCC1CC1	CC[CH]C(=O)OCC1CC1 + [H]	94.3
phenyl	CCCC(=O)OCc1ccccc1	CC[CH]C(=O)OCc1ccccc1 + [H]	94.4
ethynyl	C#CCOC(=O)CCC	C#CCOC(=O)[CH]CC + [H]	94.4
acetyl	CCCC(=O)OCC(C)=O	CC[CH]C(=O)OCC(C)=O + [H]	94.5
tert-butyl	CCCC(=O)OCC(C)(C)C	CC[CH]C(=O)OCC(C)(C)C + [H]	94.6
hydroxymethyl	CCCC(=O)OCCO	CC[CH]C(=O)OCCO + [H]	94.8
dimethylamino	CCCC(=O)OCN(C)C	CC[CH]C(=O)OCN(C)C + [H]	94.8
acetamido	CCCC(=O)OCNC(C)=O	CC[CH]C(=O)OCNC(C)=O + [H]	96.8

substituent	molecule	product	bond dissociation enthalpy (kcal/mol)
methyl	CCC(=O)Nc1cccc(Cc2ccccc2)c1	CCC(=O)[N]c1cccc(Cc2ccccc2)c1 + [H]	95.6
hydroxy	O=C(CO)Nc1cccc(Cc2ccccc2)c1	O=C(CO)[N]c1cccc(Cc2ccccc2)c1 + [H]	95.8
H	CC(=O)Nc1cccc(Cc2ccccc2)c1	CC(=O)[N]c1cccc(Cc2ccccc2)c1 + [H]	95.8
mercapto	O=C(CS)Nc1cccc(Cc2ccccc2)c1	O=C(CS)[N]c1cccc(Cc2ccccc2)c1 + [H]	97.0
amino	NCC(=O)Nc1cccc(Cc2ccccc2)c1	NCC(=O)[N]c1cccc(Cc2ccccc2)c1 + [H]	98.0
chloro	O=C(CCl)Nc1cccc(Cc2ccccc2)c1	O=C(CCl)[N]c1cccc(Cc2ccccc2)c1 + [H]	98.7
bromo	O=C(CBr)Nc1cccc(Cc2ccccc2)c1	O=C(CBr)[N]c1cccc(Cc2ccccc2)c1 + [H]	99.3
fluoro	O=C(CF)Nc1cccc(Cc2ccccc2)c1	O=C(CF)[N]c1cccc(Cc2ccccc2)c1 + [H]	99.5

## Deprotonation enthalpy

substituent	molecule	product	deprotonation enthalpy (kcal/mol)
carboxymethyl	O=C(O)CCC(=O)CC(O)c1ccccc1	O=C(O)CCC(=O)[CH-]C(O)c1ccccc1	334.3
acetyl	CC(=O)CC(=O)CC(O)c1ccccc1	CC(=O)CC(=O)[CH-]C(O)c1ccccc1	345.1
methoxycarbonyl	COC(=O)CC(=O)CC(O)c1ccccc1	COC(=O)CC(=O)[CH-]C(O)c1ccccc1	346.9
amino	NCC(=O)CC(O)c1ccccc1	NCC(=O)[CH-]C(O)c1ccccc1	349.6
propynyl	CC#CCC(=O)CC(O)c1ccccc1	CC#CCC(=O)[CH-]C(O)c1ccccc1	350.0
isopropenyl	C=C(C)CC(=O)CC(O)c1ccccc1	C=C(C)CC(=O)[CH-]C(O)c1ccccc1	351.0
isopropyl	CC(C)CC(=O)CC(O)c1ccccc1	CC(C)CC(=O)[CH-]C(O)c1ccccc1	351.4
H	CC(=O)CC(O)c1ccccc1	CC(=O)[CH-]C(O)c1ccccc1	353.4